**Geometry (computed, gas phase, Å, at the energy minimum)**

C[C@H](c1nnns1)c1cncnc1S[C@@H]1COCC[C@@H]1C(=O)O, C13H15N5O3S2:

Rotational constants (GHz): 0.385, 0.164, 0.149

38
C[C@H](c1nnns1)c1cncnc1S[C@@H]1COCC[C@@H]1C(=O)O
N -3.9435 -2.3316 0.5427
H -3.7679 -0.2973 -1.5619
H -0.0160 1.6563 4.1097
S -0.0247 1.4575 -0.6088
H -1.4334 -0.7491 -0.8144
H -4.1706 0.3077 0.0453
C 2.3478 -0.2554 -2.0270
C -2.6966 -2.0336 0.2734
C -2.2310 -0.6500 -0.0757
O 2.2595 2.1076 -2.5892
C -1.6210 0.0354 1.1255
C 1.7675 -0.9589 0.3140
O 2.1993 -0.8932 1.5853
H 1.7129 -1.5628 2.0841
N -0.0202 1.5463 2.0593
C -0.4919 1.1975 3.2535
H 3.4550 0.1831 -0.2246
C 2.4126 2.4859 -1.2390
C 1.7707 1.4780 -0.2969
C -0.5902 0.9750 0.9984
O 0.9447 -1.7598 -0.0542
H 2.7985 0.6933 -3.9176
H 2.9015 -1.1745 -2.2217
N -1.4895 0.3530 3.5024
S -1.6966 -3.4051 0.3980
H -2.8426 -0.9210 2.6160
H 3.9943 0.9994 -2.6461
C 2.4124 0.0972 -0.5466
H -2.9841 1.1680 -0.9515
C 2.9227 0.8818 -2.8544
N -4.0909 -3.6479 0.8446
H 1.3099 -0.4295 -2.3092
H 1.9479 3.4625 -1.1289
C -2.0396 -0.2176 2.4284
H 3.4792 2.5666 -0.9900
C -3.3642 0.1856 -0.6743
H 1.8988 1.7945 0.7377
N -3.0204 -4.3448 0.8138

C[C@H](c1nnsc1CO)P(C)C, C7H13N2OPS:

Rotational constants (GHz): 1.090, 0.544, 0.439

25
C[C@H](c1nnsc1CO)P(C)C
H 0.3859 2.4623 -0.3603
C -1.7575 0.7932 -1.2688
O 0.1005 -3.2244 -0.0251
H 2.0779 -3.3780 0.3040
H -1.1049 0.5152 -2.0956
H -2.7773 0.5162 -1.5327
C 1.3186 -2.5997 0.3197
P -1.2736 -0.1326 0.2339
C 0.6707 1.9822 0.5722
C 0.4728 0.4717 0.5027
H 1.7207 2.2144 0.7465
H 0.0888 2.4102 1.3861
C 1.3191 -0.1656 -0.5605
C 1.6852 -1.4937 -0.6275
H 1.2836 -2.1919 1.3345
H 0.7542 0.0307 1.4643
H -1.8635 0.4799 2.5076
H -0.5924 -2.5500 0.0310
C -2.1990 0.7893 1.5181
N 2.4278 -0.0878 -2.4968
N 1.7477 0.5776 -1.6240
H -2.0885 1.8686 1.4204
H -3.2551 0.5367 1.4299
S 2.5675 -1.6967 -2.0532
H -1.7094 1.8722 -1.1263

C[C@H](c1nnsn1)[C@H](OC(F)(F)F)C(=O)N[Si](C)(C)C, C9H15F3N4O2SSi:

Rotational constants (GHz): 0.538, 0.161, 0.142

35
C[C@H](c1nnsn1)[C@H](OC(F)(F)F)C(=O)N[Si](C)(C)C
C 0.8649 -1.9459 1.0562
C -0.1615 -2.5932 0.1357
O 1.8143 0.1836 -0.7105
H -0.0380 0.9143 -4.4861
C 0.9110 -2.5876 2.4097
S 1.5794 -3.2248 4.5719
C 0.9332 3.0579 -2.1832
C -0.7401 0.4872 2.9159
N -0.1503 -3.2988 2.9005
C -2.0689 2.4071 -2.3028
C -0.0193 0.4534 -3.4971
H 1.8610 -2.0208 0.6199
H -0.7712 -0.3366 -3.4811
H 0.9412 3.5764 -3.1433
H -0.1062 -2.1435 -0.8548
H 0.7357 3.7944 -1.4040
N 1.9566 -2.4532 3.2069
H -2.1961 2.9422 -3.2448
Si -0.3462 1.7158 -2.1764
N -0.3355 0.9070 -0.5998
C 0.6202 -0.4436 1.2278
O -0.6923 -0.2474 1.7939
H 1.9226 2.6349 -2.0137
H 0.0366 -3.6583 0.0397
H -1.1514 0.8682 -0.0091
F -2.0037 0.6141 3.2711
H -2.2760 3.1099 -1.4947
H -2.8205 1.6174 -2.2690
N 0.0758 -3.7237 4.1039
F -0.0692 -0.0757 3.9242
H 1.3765 -0.0249 1.8907
H 0.9605 0.0001 -3.3499
C 0.7479 0.2597 -0.1212
H -1.1681 -2.4741 0.5288
F -0.2230 1.7087 2.7446

C[C@H](c1nnsn1)[C@@H](OC(F)(F)F)C(=O)N[Si](C)(C)C, C9H15F3N4O2SSi:

Rotational constants (GHz): 0.294, 0.225, 0.149

35
C[C@H](c1nnsn1)[C@@H](OC(F)(F)F)C(=O)N[Si](C)(C)C
H 2.4286 -0.2491 1.8560
H -2.0451 -1.3323 3.4043
H 0.2759 1.2955 4.3142
H 0.4844 2.0223 2.7156
C 1.2992 1.1537 -2.6950
C 1.8436 -0.9387 2.4639
H 1.9325 -1.9376 2.0355
H -1.1332 1.6196 3.3025
C -0.0780 0.4492 -0.0760
C -0.0920 1.2958 3.2871
H -0.6845 -1.7507 4.4392
H -1.1165 1.3867 -1.6725
O -1.7655 -0.5860 -1.4916
N 1.7940 3.2736 -3.0377
N 2.6046 1.0032 -2.6324
S 3.2321 2.4771 -2.8469
O 0.8633 1.2083 0.0985
H -0.2361 -0.0473 -3.4680
C -2.9560 -0.1412 -1.9234
H 1.6074 -1.2253 -1.3274
H 0.2698 -2.0836 -2.1176
N -0.5821 -0.3541 0.8840
N 0.8299 2.4211 -2.9334
H -0.9314 -2.6201 2.9293
F -2.8951 0.3587 -3.1592
H 1.6809 -1.5663 -3.0497
H -1.3560 -0.9322 0.5962
C 1.0117 -1.2967 -2.2365
C -0.7110 0.3976 -1.4625
H 2.2761 -0.9627 3.4656
C 0.3246 0.0268 -2.5329
C -0.9981 -1.6385 3.4005
F -3.4524 0.8205 -1.1405
Si 0.0725 -0.3894 2.5308
F -3.7984 -1.1577 -1.9203

C[C@H](c1nnsn1)[N+](=O)[O-], C3H4N4O2S:

Rotational constants (GHz): 2.699, 0.770, 0.700

14
C[C@H](c1nnsn1)[N+](=O)[O-]
C 0.9719 0.1126 -0.0962
N 2.9739 0.9841 -0.3427
C -1.1419 -1.2474 0.1235
S 3.0720 -0.0742 0.9272
H -0.5804 0.0252 -1.5415
H -1.0679 -1.2374 1.2081
N 1.5324 -0.5576 0.8886
O -2.2607 1.4574 -0.5239
N 1.7659 0.9747 -0.8016
O -0.7497 1.7957 0.9984
H -2.1860 -1.2684 -0.1761
N -1.2152 1.1974 0.0443
C -0.4691 -0.0210 -0.4616
H -0.6453 -2.1410 -0.2465

C[C@H](c1nnsn1)c1c(/C=N/O)cnnc1Cl, C8H7ClN6OS:

Rotational constants (GHz): 0.553, 0.312, 0.233

24
C[C@H](c1nnsn1)c1c(/C=N/O)cnnc1Cl
N 2.1934 -1.5360 2.1241
H 0.7640 2.0296 -0.9215
N 1.0780 -0.9140 1.9280
C 0.4505 2.3425 0.0729
Cl -2.7287 1.7704 1.9753
N -3.4471 -0.0804 0.3480
H -2.0335 -1.9933 -1.8584
S 3.4271 -0.6466 1.4703
C 1.2691 0.2639 1.2501
C -0.9268 -0.5946 -0.6461
N 0.5029 -2.0558 -1.8368
H -0.2518 1.5163 1.9116
C 0.0898 1.1415 0.9458
O 1.7749 -2.1716 -2.3803
C -2.3844 0.5642 0.7831
H 1.7709 -3.0586 -2.7490
H -0.4189 2.9894 -0.0273
C -1.0603 0.3558 0.3568
C 0.3629 -0.9217 -1.2642
N -3.2989 -1.0137 -0.5967
N 2.5090 0.5671 0.9222
C -2.0917 -1.2471 -1.0795
H 1.1859 -0.2150 -1.2496
H 1.2636 2.9078 0.5214